# Heats of reaction (calculated, gas phase, 298.15 K, ±1.1 kcal/mol)

reaction: heat of reaction (kcal/mol)
- CC(=O)Nc1ccc(NC(=O)NC2NC2O)c(P(C)C)c1 + ClCl (chlorine) = CP(C)c1cc(NC(=O)CCl)ccc1NC(=O)NC1NC1O + Cl (hydrogen chloride): -23.9
- CC(=O)Nc1ccc(NC(=O)NC2NC2O)c(P(C)C)c1 = CC(=O)Nc1ccc(NC(=O)NC2=CN2)c(P(C)C)c1 + O (water): 52.6
- CC(=O)Nc1ccc(NC(=O)NC2NC2O)c(P(C)C)c1 + C (methane) = CC (ethane) + CP(C)c1cc(NC=O)ccc1NC(=O)NC1NC1O: 12.7
- CC(=O)Nc1ccc(NC(=O)NC2NC2O)c(P(C)C)c1 + ClCl (chlorine) = CC(=O)Nc1cc(P(C)C)c(NC(=O)NC2NC2O)cc1Cl + Cl (hydrogen chloride): -29.5